Computed geometry (gas phase, Å, at the energy minimum)

40
C14H19ClO4S2
C -4.2526 -0.5905 -0.2993
H -4.5204 0.3704 0.1510
H -3.1951 -1.3647 1.4318
O -0.4226 -1.9148 1.0976
C 1.6595 -0.2171 1.9216
H -2.0682 0.7156 0.8742
H -5.0970 -1.2620 -0.1410
C 2.4636 1.0527 2.2525
C -3.9948 -0.4166 -1.7909
Cl 2.4863 1.3219 4.0395
H -2.7326 -2.1005 -0.0837
H -3.7416 -1.3967 -2.2062
H -1.3796 -1.6424 -2.1173
O 4.5088 2.1053 1.5863
H -4.8936 -0.0827 -2.3116
S 6.2095 0.0006 -0.2154
H 2.3168 -1.0175 1.5977
H 6.2379 -1.1201 1.8567
H 6.3966 0.6447 2.0892
H -1.4658 0.9787 -3.7153
O 0.2364 1.5043 1.1570
C -1.0628 -0.6104 -2.2649
C -2.8587 0.5652 -2.0669
H 1.1302 -0.5446 2.8120
C 5.8886 -0.1433 1.5436
C -3.0079 -1.1505 0.3793
O 4.4910 -0.1259 1.8787
C -1.6194 0.3251 -1.1658
H 1.1246 0.1721 -0.1442
C -1.8492 -0.1690 0.2669
C -0.5610 -0.7519 0.7899
C 3.9314 1.0850 1.8579
H 0.0102 -0.5947 -2.4481
H -1.0182 1.2351 -1.1425
C 0.6510 0.1694 0.8459
H -2.4641 -0.4539 -4.0448
C -1.9809 0.1319 -3.2647
H -3.2366 1.5877 -2.0727
S 1.6394 2.3782 1.3354
H 6.0413 1.3260 -0.2693

Structure: O=C([C@@H]1C[C@@](Cl)(C(=O)OCS)SO1)[C@@H]1CCC[C@@H]2CC[C@@H]21

40
C14H19ClO4S2
H 0.7103 3.6233 -3.8206
H 3.4863 2.5443 -0.0811
C 2.1024 2.7514 -2.4222
C 0.8548 2.6795 -3.2937
C 2.3790 1.4311 -1.7074
C -1.3524 -0.9377 1.1241
C -1.3379 0.7353 -0.7978
C -0.2319 1.0001 -1.7854
C -0.6341 -2.2908 1.2311
H -1.2810 2.4101 -3.0175
O -1.1964 -4.4057 2.2002
H 0.9921 2.5702 0.2534
H -1.1008 -4.2303 4.6449
C -1.0932 -3.2147 2.3406
H 0.9728 1.9032 -4.0562
H -0.7370 -0.1496 1.5485
H 2.9778 3.0355 -3.0082
S -0.9547 -3.0900 -0.3443
H -1.6659 -2.7347 5.4431
H -0.4630 3.1360 -1.6532
H 3.4769 0.7733 0.0769
H -2.7002 -0.8810 -0.5758
O -0.8626 -1.6321 -1.1320
C -1.7595 -3.3714 4.5710
C -0.3631 2.3750 -2.4292
H -3.2569 -4.8891 3.6060
H 1.9529 3.5439 -1.6831
C 1.4517 1.5827 0.2324
S -3.4722 -3.8950 4.4738
O -1.3431 -2.5489 3.4681
H 1.2623 1.0824 1.1804
O -1.9887 1.6114 -0.2708
H 2.9433 0.7607 -2.3561
Cl 1.1341 -2.0344 1.5208
C 1.1102 0.8122 -1.0638
C 2.9135 1.6379 -0.2709
H 1.2822 -0.2501 -0.8910
H -2.2836 -0.9768 1.6831
C -1.6416 -0.6975 -0.3773
H -0.2828 0.2302 -2.5609

Structure: O=C([C@@H]1C[C@@](Cl)(C(=O)OCS)SO1)[C@H]1CCC[C@H]2CC[C@H]21

45
C13H22B2O8
C -0.6982 0.5802 -1.5310
H -1.3806 4.1552 -0.4501
O -1.6524 3.3670 -0.9374
H 3.5859 -2.0726 1.2627
H 1.1870 1.2646 2.1329
C -2.6908 -1.3389 -0.3782
B 3.1245 -0.6480 -1.1538
H -3.4669 -1.2257 -1.1420
H 1.5292 -1.9703 -0.4889
C -0.8679 -0.8582 -2.0471
H -2.7342 1.2036 -1.4499
H 4.4204 0.1888 0.0405
H -1.6069 -2.8034 -1.5343
B -3.7842 0.5243 1.0053
O -1.3995 2.5004 1.1117
O -4.2248 0.0637 2.2140
H 0.2171 -0.4828 0.8285
H 4.7925 -0.1623 2.3461
H -0.6352 1.2428 -2.3941
H -3.6108 -0.5336 2.6400
C 2.6581 -1.5008 1.3138
H -5.3500 1.6552 0.8488
C 2.8515 -0.1704 2.0509
O 1.3369 1.7374 -1.2140
O 4.1702 0.3693 1.8445
O 4.3019 -0.0318 -0.8962
H 2.6921 -0.2768 3.1242
H 0.0799 -1.2035 -2.4637
H 3.4436 -0.5540 -3.0563
C 2.0733 -1.1281 -0.0570
H 1.9304 -2.1021 1.8652
H -1.7045 -0.1179 1.0887
C -1.9436 1.0280 -0.7167
H -3.0662 -2.0677 0.3431
O 2.7957 -0.9249 -2.4525
C -1.4137 -1.8554 -1.0295
C -2.4595 0.0168 0.3084
H -0.6741 -2.0631 -0.2535
C -1.6510 2.3528 -0.0597
C 0.6214 0.8414 -0.8127
C 1.0779 -0.0073 0.3603
H 2.4128 1.5930 0.9124
C 1.8538 0.8008 1.4088
H -1.5761 -0.8103 -2.8791
O -4.5652 1.4246 0.3467

Structure: O=C(O)[C@@H]1[C@@H](B(O)O)CCC[C@@H]1C(=O)[C@@H]1C[C@H](O)C[C@@H]1B(O)O

45
C13H22B2O8
C 1.3920 -0.7269 0.9774
C 2.3935 -0.0168 1.9413
H 2.5803 -3.3035 2.8241
O 3.5843 2.0561 0.9323
O 3.5801 -2.6221 1.1422
C -1.7948 1.8458 -2.5401
H -5.6064 1.7133 -1.0588
O 4.4687 -0.0122 0.4237
H 2.9150 2.5104 1.4427
C -0.2909 1.6111 -2.5230
O -3.5275 -1.5292 -0.6348
O -4.6571 1.6143 -0.9579
H 0.9208 -2.8821 0.7989
O -0.5056 0.3694 1.8976
H -2.2040 -0.3210 1.7637
H 0.4748 -2.1447 2.3443
H 3.9913 -1.0765 3.0711
C 2.5859 -2.4391 2.1584
C -2.5478 0.6505 -1.9413
H 0.0187 2.1939 -0.4778
C 0.1945 1.3188 -1.1110
H -4.4965 -0.0818 -3.6206
C 1.2231 -2.1505 1.5492
H 2.3993 -1.1227 3.8249
H 0.2403 2.4793 -2.9154
H -2.3135 -0.2342 -2.5442
H 1.8106 -0.8083 -0.0269
C 0.0474 -0.0458 0.8927
B -4.1098 0.8909 -1.9755
O -4.9271 0.5008 -2.9960
C -2.0675 0.3732 -0.5118
H -0.3195 -0.7732 -1.0724
H 1.2702 1.1328 -1.1096
H 4.3566 -0.9631 0.5534
H -0.0480 0.7649 -3.1718
B 3.5280 0.6999 1.0895
C -2.8640 -0.7977 0.0542
C 2.9229 -1.1426 2.8697
H 3.3511 -3.3905 0.6154
H -2.1341 2.0252 -3.5620
O -2.8048 -0.9805 1.3793
H -2.0303 2.7474 -1.9668
C -0.5525 0.1215 -0.4835
H -2.2781 1.2457 0.1142
H 1.8308 0.7000 2.5408

Structure: O=C(O)[C@@H]1[C@@H](B(O)O)CCC[C@H]1C(=O)[C@@H]1C[C@@H](O)C[C@H]1B(O)O

34
C10H12BF3N2O5S
S -0.8043 3.6033 1.3469
O 0.8859 0.1842 -2.0890
H 1.3112 -0.5999 0.3990
H -2.1045 2.0989 2.7815
C -1.3602 -0.3486 1.3117
O 1.5805 2.8703 -1.9635
H 1.6100 5.2405 -1.4577
H -0.3044 -2.8328 0.3691
H 1.5350 -3.0589 -2.4970
H -2.3619 -0.4770 1.7182
H 0.3646 0.4995 -1.3266
H -1.1664 -2.0875 -2.1490
H 0.6129 -1.9386 -3.5118
C -1.4667 2.1424 1.9151
C 1.2140 -1.4316 -0.2928
H 1.4529 1.9090 -2.0581
B 0.9246 3.4979 -0.9742
C -1.3302 -1.0548 -0.0474
H 1.9054 -2.2124 0.0210
C -0.8710 -1.3103 3.4010
C 1.5065 -1.0505 -1.7373
N -0.2338 1.4721 0.0941
N -0.3625 -2.5416 -1.7333
H 2.5743 -0.9694 -1.9414
F -1.3952 -0.2757 4.0712
O -0.3932 -0.9535 2.2009
C -1.0495 1.1069 1.1270
O -2.2308 -0.8124 -0.8142
C -0.2129 -2.0322 -0.3717
F -1.8376 -2.2305 3.3103
F 0.1196 -1.8111 4.1098
C 0.8544 -2.2042 -2.4855
O 1.0359 4.8424 -0.7997
C -0.0026 2.7661 0.0735

Structure: O=C([C@@H]1C[C@H](O)CN1)[C@@H](OC(F)(F)F)c1csc(B(O)O)n1